Bond dissociation enthalpy by substituent (computed, isolated molecules, 298.15 K, ±2 kJ/mol):

{"substituent": "cyclopropyl", "molecule": "C1=CC(C2CC2)C=CN1", "product": "[C]1=CNC=CC1C1CC1 + [H]", "bond_dissociation_enthalpy_kj_per_mol": 473.3}
{"substituent": "methylthio", "molecule": "CSC1C=CNC=C1", "product": "CSC1[C]=CNC=C1 + [H]", "bond_dissociation_enthalpy_kj_per_mol": 478.6}
{"substituent": "phenyl", "molecule": "C1=CC(c2ccccc2)C=CN1", "product": "[C]1=CNC=CC1c1ccccc1 + [H]", "bond_dissociation_enthalpy_kj_per_mol": 474.4}
{"substituent": "4-nitrophenyl", "molecule": "O=[N+]([O-])c1ccc(C2C=CNC=C2)cc1", "product": "O=[N+]([O-])c1ccc(C2[C]=CNC=C2)cc1 + [H]", "bond_dissociation_enthalpy_kj_per_mol": 475.5}
{"substituent": "benzyl", "molecule": "C1=CC(Cc2ccccc2)C=CN1", "product": "[C]1=CNC=CC1Cc1ccccc1 + [H]", "bond_dissociation_enthalpy_kj_per_mol": 474.1}
{"substituent": "4-methylphenyl", "molecule": "Cc1ccc(C2C=CNC=C2)cc1", "product": "Cc1ccc(C2[C]=CNC=C2)cc1 + [H]", "bond_dissociation_enthalpy_kj_per_mol": 474.2}
{"substituent": "trifluoromethyl", "molecule": "FC(F)(F)C1C=CNC=C1", "product": "FC(F)(F)C1[C]=CNC=C1 + [H]", "bond_dissociation_enthalpy_kj_per_mol": 479.2}
{"substituent": "amino", "molecule": "NC1C=CNC=C1", "product": "NC1[C]=CNC=C1 + [H]", "bond_dissociation_enthalpy_kj_per_mol": 473.3}
{"substituent": "tert-butyl", "molecule": "CC(C)(C)C1C=CNC=C1", "product": "CC(C)(C)C1[C]=CNC=C1 + [H]", "bond_dissociation_enthalpy_kj_per_mol": 469.7}
{"substituent": "phenoxy", "molecule": "C1=CC(Oc2ccccc2)C=CN1", "product": "[C]1=CNC=CC1Oc1ccccc1 + [H]", "bond_dissociation_enthalpy_kj_per_mol": 474.6}
{"substituent": "dihydroxyboryl", "molecule": "OB(O)C1C=CNC=C1", "product": "OB(O)C1[C]=CNC=C1 + [H]", "bond_dissociation_enthalpy_kj_per_mol": 471.4}
{"substituent": "carboxymethyl", "molecule": "O=C(O)CC1C=CNC=C1", "product": "O=C(O)CC1[C]=CNC=C1 + [H]", "bond_dissociation_enthalpy_kj_per_mol": 473.5}
{"substituent": "cyanomethyl", "molecule": "N#CCC1C=CNC=C1", "product": "N#CCC1[C]=CNC=C1 + [H]", "bond_dissociation_enthalpy_kj_per_mol": 476.7}
{"substituent": "ethynyl", "molecule": "C#CC1C=CNC=C1", "product": "C#CC1[C]=CNC=C1 + [H]", "bond_dissociation_enthalpy_kj_per_mol": 477.6}
{"substituent": "acetoxy", "molecule": "CC(=O)OC1C=CNC=C1", "product": "CC(=O)OC1[C]=CNC=C1 + [H]", "bond_dissociation_enthalpy_kj_per_mol": 481.5}
{"substituent": "methoxymethyl", "molecule": "COCC1C=CNC=C1", "product": "COCC1[C]=CNC=C1 + [H]", "bond_dissociation_enthalpy_kj_per_mol": 473.3}
{"substituent": "propargyl", "molecule": "C#CCC1C=CNC=C1", "product": "C#CCC1[C]=CNC=C1 + [H]", "bond_dissociation_enthalpy_kj_per_mol": 473.6}
{"substituent": "4-cyanophenyl", "molecule": "N#Cc1ccc(C2C=CNC=C2)cc1", "product": "N#Cc1ccc(C2[C]=CNC=C2)cc1 + [H]", "bond_dissociation_enthalpy_kj_per_mol": 475.5}
{"substituent": "H", "molecule": "C1=CNC=CC1", "product": "[C]1=CNC=CC1 + [H]", "bond_dissociation_enthalpy_kj_per_mol": 472.0}
{"substituent": "vinyl", "molecule": "C=CC1C=CNC=C1", "product": "C=CC1[C]=CNC=C1 + [H]", "bond_dissociation_enthalpy_kj_per_mol": 474.3}
{"substituent": "oxiranyl", "molecule": "C1=CC(C2CO2)C=CN1", "product": "[C]1=CNC=CC1C1CO1 + [H]", "bond_dissociation_enthalpy_kj_per_mol": 474.0}
{"substituent": "methoxy", "molecule": "COC1C=CNC=C1", "product": "COC1[C]=CNC=C1 + [H]", "bond_dissociation_enthalpy_kj_per_mol": 476.1}
{"substituent": "silyl", "molecule": "[SiH3]C1C=CNC=C1", "product": "[SiH3]C1[C]=CNC=C1 + [H]", "bond_dissociation_enthalpy_kj_per_mol": 473.9}
{"substituent": "aminomethyl", "molecule": "NCC1C=CNC=C1", "product": "NCC1[C]=CNC=C1 + [H]", "bond_dissociation_enthalpy_kj_per_mol": 472.7}
{"substituent": "formyl", "molecule": "O=CC1C=CNC=C1", "product": "O=CC1[C]=CNC=C1 + [H]", "bond_dissociation_enthalpy_kj_per_mol": 476.2}
{"substituent": "fluoro", "molecule": "FC1C=CNC=C1", "product": "FC1[C]=CNC=C1 + [H]", "bond_dissociation_enthalpy_kj_per_mol": 479.4}
{"substituent": "chloromethyl", "molecule": "ClCC1C=CNC=C1", "product": "ClCC1[C]=CNC=C1 + [H]", "bond_dissociation_enthalpy_kj_per_mol": 476.7}
{"substituent": "bromo", "molecule": "BrC1C=CNC=C1", "product": "BrC1[C]=CNC=C1 + [H]", "bond_dissociation_enthalpy_kj_per_mol": 482.0}
{"substituent": "2-thienyl", "molecule": "C1=CC(c2cccs2)C=CN1", "product": "[C]1=CNC=CC1c1cccs1 + [H]", "bond_dissociation_enthalpy_kj_per_mol": 475.8}
{"substituent": "hydroxy", "molecule": "OC1C=CNC=C1", "product": "OC1[C]=CNC=C1 + [H]", "bond_dissociation_enthalpy_kj_per_mol": 477.3}
{"substituent": "trifluoromethoxy", "molecule": "FC(F)(F)OC1C=CNC=C1", "product": "FC(F)(F)OC1[C]=CNC=C1 + [H]", "bond_dissociation_enthalpy_kj_per_mol": 481.2}
{"substituent": "methoxycarbonyl", "molecule": "COC(=O)C1C=CNC=C1", "product": "COC(=O)C1[C]=CNC=C1 + [H]", "bond_dissociation_enthalpy_kj_per_mol": 477.3}
{"substituent": "nitro", "molecule": "O=[N+]([O-])C1C=CNC=C1", "product": "O=[N+]([O-])C1[C]=CNC=C1 + [H]", "bond_dissociation_enthalpy_kj_per_mol": 480.2}
{"substituent": "isopropenyl", "molecule": "C=C(C)C1C=CNC=C1", "product": "C=C(C)C1[C]=CNC=C1 + [H]", "bond_dissociation_enthalpy_kj_per_mol": 473.8}
{"substituent": "allyl", "molecule": "C=CCC1C=CNC=C1", "product": "C=CCC1[C]=CNC=C1 + [H]", "bond_dissociation_enthalpy_kj_per_mol": 473.7}
{"substituent": "methyl", "molecule": "CC1C=CNC=C1", "product": "CC1[C]=CNC=C1 + [H]", "bond_dissociation_enthalpy_kj_per_mol": 472.5}
{"substituent": "4-aminophenyl", "molecule": "Nc1ccc(C2C=CNC=C2)cc1", "product": "Nc1ccc(C2[C]=CNC=C2)cc1 + [H]", "bond_dissociation_enthalpy_kj_per_mol": 473.9}
{"substituent": "2-hydroxyethyl", "molecule": "OCCC1C=CNC=C1", "product": "OCCC1[C]=CNC=C1 + [H]", "bond_dissociation_enthalpy_kj_per_mol": 472.6}
{"substituent": "acetamido", "molecule": "CC(=O)NC1C=CNC=C1", "product": "CC(=O)NC1[C]=CNC=C1 + [H]", "bond_dissociation_enthalpy_kj_per_mol": 476.7}
{"substituent": "isopropyl", "molecule": "CC(C)C1C=CNC=C1", "product": "CC(C)C1[C]=CNC=C1 + [H]", "bond_dissociation_enthalpy_kj_per_mol": 470.4}

{"substituent": "carboxy", "molecule": "CC(C)(C)N1CCC(C(=O)O)C1", "product": "CC(C)(C)N1[CH]CC(C(=O)O)C1 + [H]", "bond_dissociation_enthalpy_kj_per_mol": 382.4}
{"substituent": "methoxy", "molecule": "COC1CCN(C(C)(C)C)C1", "product": "COC1C[CH]N(C(C)(C)C)C1 + [H]", "bond_dissociation_enthalpy_kj_per_mol": 378.0}
{"substituent": "ethyl", "molecule": "CCC1CCN(C(C)(C)C)C1", "product": "CCC1C[CH]N(C(C)(C)C)C1 + [H]", "bond_dissociation_enthalpy_kj_per_mol": 372.5}
{"substituent": "acetamido", "molecule": "CC(=O)NC1CCN(C(C)(C)C)C1", "product": "CC(=O)NC1C[CH]N(C(C)(C)C)C1 + [H]", "bond_dissociation_enthalpy_kj_per_mol": 376.0}
{"substituent": "methyl", "molecule": "CC1CCN(C(C)(C)C)C1", "product": "CC1C[CH]N(C(C)(C)C)C1 + [H]", "bond_dissociation_enthalpy_kj_per_mol": 372.5}
{"substituent": "vinyl", "molecule": "C=CC1CCN(C(C)(C)C)C1", "product": "C=CC1C[CH]N(C(C)(C)C)C1 + [H]", "bond_dissociation_enthalpy_kj_per_mol": 372.6}
{"substituent": "formyl", "molecule": "CC(C)(C)N1CCC(C=O)C1", "product": "CC(C)(C)N1[CH]CC(C=O)C1 + [H]", "bond_dissociation_enthalpy_kj_per_mol": 374.4}
{"substituent": "chloro", "molecule": "CC(C)(C)N1CCC(Cl)C1", "product": "CC(C)(C)N1[CH]CC(Cl)C1 + [H]", "bond_dissociation_enthalpy_kj_per_mol": 374.3}
{"substituent": "trifluoromethyl", "molecule": "CC(C)(C)N1CCC(C(F)(F)F)C1", "product": "CC(C)(C)N1[CH]CC(C(F)(F)F)C1 + [H]", "bond_dissociation_enthalpy_kj_per_mol": 377.3}
{"substituent": "mercapto", "molecule": "CC(C)(C)N1CCC(S)C1", "product": "CC(C)(C)N1[CH]CC(S)C1 + [H]", "bond_dissociation_enthalpy_kj_per_mol": 374.9}
{"substituent": "methylthio", "molecule": "CSC1CCN(C(C)(C)C)C1", "product": "CSC1C[CH]N(C(C)(C)C)C1 + [H]", "bond_dissociation_enthalpy_kj_per_mol": 376.1}
{"substituent": "tert-butyl", "molecule": "CC(C)(C)C1CCN(C(C)(C)C)C1", "product": "CC(C)(C)C1C[CH]N(C(C)(C)C)C1 + [H]", "bond_dissociation_enthalpy_kj_per_mol": 375.2}
{"substituent": "acetoxy", "molecule": "CC(=O)OC1CCN(C(C)(C)C)C1", "product": "CC(=O)OC1C[CH]N(C(C)(C)C)C1 + [H]", "bond_dissociation_enthalpy_kj_per_mol": 377.1}
{"substituent": "fluoro", "molecule": "CC(C)(C)N1CCC(F)C1", "product": "CC(C)(C)N1[CH]CC(F)C1 + [H]", "bond_dissociation_enthalpy_kj_per_mol": 377.7}
{"substituent": "hydroxymethyl", "molecule": "CC(C)(C)N1CCC(CO)C1", "product": "CC(C)(C)N1[CH]CC(CO)C1 + [H]", "bond_dissociation_enthalpy_kj_per_mol": 386.2}
{"substituent": "methylsulfonyl", "molecule": "CC(C)(C)N1CCC(S(C)(=O)=O)C1", "product": "CC(C)(C)N1[CH]CC(S(C)(=O)=O)C1 + [H]", "bond_dissociation_enthalpy_kj_per_mol": 376.1}
{"substituent": "acetyl", "molecule": "CC(=O)C1CCN(C(C)(C)C)C1", "product": "CC(=O)C1C[CH]N(C(C)(C)C)C1 + [H]", "bond_dissociation_enthalpy_kj_per_mol": 374.9}
{"substituent": "hydroxy", "molecule": "CC(C)(C)N1CCC(O)C1", "product": "CC(C)(C)N1[CH]CC(O)C1 + [H]", "bond_dissociation_enthalpy_kj_per_mol": 376.4}
{"substituent": "methoxycarbonyl", "molecule": "COC(=O)C1CCN(C(C)(C)C)C1", "product": "COC(=O)C1C[CH]N(C(C)(C)C)C1 + [H]", "bond_dissociation_enthalpy_kj_per_mol": 377.0}
{"substituent": "phenyl", "molecule": "CC(C)(C)N1CCC(c2ccccc2)C1", "product": "CC(C)(C)N1[CH]CC(c2ccccc2)C1 + [H]", "bond_dissociation_enthalpy_kj_per_mol": 375.0}
{"substituent": "H", "molecule": "CC(C)(C)N1CCCC1", "product": "CC(C)(C)N1[CH]CCC1 + [H]", "bond_dissociation_enthalpy_kj_per_mol": 373.4}
{"substituent": "nitro", "molecule": "CC(C)(C)N1CCC([N+](=O)[O-])C1", "product": "CC(C)(C)N1[CH]CC([N+](=O)[O-])C1 + [H]", "bond_dissociation_enthalpy_kj_per_mol": 376.5}
{"substituent": "amino", "molecule": "CC(C)(C)N1CCC(N)C1", "product": "CC(C)(C)N1[CH]CC(N)C1 + [H]", "bond_dissociation_enthalpy_kj_per_mol": 378.3}
{"substituent": "isopropyl", "molecule": "CC(C)C1CCN(C(C)(C)C)C1", "product": "CC(C)C1C[CH]N(C(C)(C)C)C1 + [H]", "bond_dissociation_enthalpy_kj_per_mol": 374.8}
{"substituent": "aminomethyl", "molecule": "CC(C)(C)N1CCC(CN)C1", "product": "CC(C)(C)N1[CH]CC(CN)C1 + [H]", "bond_dissociation_enthalpy_kj_per_mol": 374.2}
{"substituent": "ethynyl", "molecule": "C#CC1CCN(C(C)(C)C)C1", "product": "C#CC1C[CH]N(C(C)(C)C)C1 + [H]", "bond_dissociation_enthalpy_kj_per_mol": 373.7}
{"substituent": "cyclopropyl", "molecule": "CC(C)(C)N1CCC(C2CC2)C1", "product": "CC(C)(C)N1[CH]CC(C2CC2)C1 + [H]", "bond_dissociation_enthalpy_kj_per_mol": 373.2}
{"substituent": "carbamoyl", "molecule": "CC(C)(C)N1CCC(C(N)=O)C1", "product": "CC(C)(C)N1[CH]CC(C(N)=O)C1 + [H]", "bond_dissociation_enthalpy_kj_per_mol": 378.4}
{"substituent": "dimethylamino", "molecule": "CN(C)C1CCN(C(C)(C)C)C1", "product": "CN(C)C1C[CH]N(C(C)(C)C)C1 + [H]", "bond_dissociation_enthalpy_kj_per_mol": 373.3}
{"substituent": "cyano", "molecule": "CC(C)(C)N1CCC(C#N)C1", "product": "CC(C)(C)N1[CH]CC(C#N)C1 + [H]", "bond_dissociation_enthalpy_kj_per_mol": 375.0}
{"substituent": "bromo", "molecule": "CC(C)(C)N1CCC(Br)C1", "product": "CC(C)(C)N1[CH]CC(Br)C1 + [H]", "bond_dissociation_enthalpy_kj_per_mol": 374.9}
{"substituent": "benzyl", "molecule": "CC(C)(C)N1CCC(Cc2ccccc2)C1", "product": "CC(C)(C)N1[CH]CC(Cc2ccccc2)C1 + [H]", "bond_dissociation_enthalpy_kj_per_mol": 371.0}

{"substituent": "acetoxy", "molecule": "CC(=O)OC(CC=O)CCc1ccccc1", "product": "CC(=O)OC([CH]Cc1ccccc1)CC=O + [H]", "bond_dissociation_enthalpy_kj_per_mol": 419.5}
{"substituent": "2-oxopropyl", "molecule": "CC(=O)CC(CC=O)CCc1ccccc1", "product": "CC(=O)CC([CH]Cc1ccccc1)CC=O + [H]", "bond_dissociation_enthalpy_kj_per_mol": 411.6}
{"substituent": "silyl", "molecule": "O=CCC([SiH3])CCc1ccccc1", "product": "O=CCC([SiH3])[CH]Cc1ccccc1 + [H]", "bond_dissociation_enthalpy_kj_per_mol": 402.2}
{"substituent": "hydroxy", "molecule": "O=CCC(O)CCc1ccccc1", "product": "O=CCC(O)[CH]Cc1ccccc1 + [H]", "bond_dissociation_enthalpy_kj_per_mol": 421.1}
{"substituent": "amino", "molecule": "NC(CC=O)CCc1ccccc1", "product": "NC([CH]Cc1ccccc1)CC=O + [H]", "bond_dissociation_enthalpy_kj_per_mol": 414.4}
{"substituent": "H", "molecule": "O=CCCCCc1ccccc1", "product": "O=CCC[CH]Cc1ccccc1 + [H]", "bond_dissociation_enthalpy_kj_per_mol": 414.3}